# Calculated bond dissociation enthalpy by substituent (isolated molecules, 298.15 K, ±0.5 kcal/mol)

substituent: molecule | product | bond dissociation enthalpy (kcal/mol)
ethynyl: C#Cc1cc(CO)ccn1 | C#Cc1cc(CO)c[c]n1 + [H] | 107.4
acetamido: CC(=O)Nc1cc(CO)ccn1 | CC(=O)Nc1cc(CO)c[c]n1 + [H] | 108.0
methoxy: COc1cc(CO)ccn1 | COc1cc(CO)c[c]n1 + [H] | 108.1
acetoxy: CC(=O)Oc1cc(CO)ccn1 | CC(=O)Oc1cc(CO)c[c]n1 + [H] | 108.2
hydroxymethyl: OCc1ccnc(CO)c1 | OCc1c[c]nc(CO)c1 + [H] | 108.4
H: OCc1ccncc1 | OCc1c[c]ncc1 + [H] | 107.3
aminomethyl: NCc1cc(CO)ccn1 | NCc1cc(CO)c[c]n1 + [H] | 107.1
formyl: O=Cc1cc(CO)ccn1 | O=Cc1cc(CO)c[c]n1 + [H] | 108.0
benzyl: OCc1ccnc(Cc2ccccc2)c1 | OCc1c[c]nc(Cc2ccccc2)c1 + [H] | 107.3
vinyl: C=Cc1cc(CO)ccn1 | C=Cc1cc(CO)c[c]n1 + [H] | 106.8
fluoro: OCc1ccnc(F)c1 | OCc1c[c]nc(F)c1 + [H] | 108.7
carboxy: O=C(O)c1cc(CO)ccn1 | O=C(O)c1cc(CO)c[c]n1 + [H] | 109.1
amino: Nc1cc(CO)ccn1 | Nc1cc(CO)c[c]n1 + [H] | 107.6
methyl: Cc1cc(CO)ccn1 | Cc1cc(CO)c[c]n1 + [H] | 106.9
dimethylamino: CN(C)c1cc(CO)ccn1 | CN(C)c1cc(CO)c[c]n1 + [H] | 106.7
methylthio: CSc1cc(CO)ccn1 | CSc1cc(CO)c[c]n1 + [H] | 107.7
cyclopropyl: OCc1ccnc(C2CC2)c1 | OCc1c[c]nc(C2CC2)c1 + [H] | 107.0
mercapto: OCc1ccnc(S)c1 | OCc1c[c]nc(S)c1 + [H] | 108.0
nitro: O=[N+]([O-])c1cc(CO)ccn1 | O=[N+]([O-])c1cc(CO)c[c]n1 + [H] | 108.9
chloro: OCc1ccnc(Cl)c1 | OCc1c[c]nc(Cl)c1 + [H] | 108.4
trifluoromethyl: OCc1ccnc(C(F)(F)F)c1 | OCc1c[c]nc(C(F)(F)F)c1 + [H] | 108.2
phenyl: OCc1ccnc(-c2ccccc2)c1 | OCc1c[c]nc(-c2ccccc2)c1 + [H] | 107.0
methoxycarbonyl: COC(=O)c1cc(CO)ccn1 | COC(=O)c1cc(CO)c[c]n1 + [H] | 107.5
isopropyl: CC(C)c1cc(CO)ccn1 | CC(C)c1cc(CO)c[c]n1 + [H] | 106.8
tert-butyl: CC(C)(C)c1cc(CO)ccn1 | CC(C)(C)c1cc(CO)c[c]n1 + [H] | 106.9
acetyl: CC(=O)c1cc(CO)ccn1 | CC(=O)c1cc(CO)c[c]n1 + [H] | 107.8
carbamoyl: NC(=O)c1cc(CO)ccn1 | NC(=O)c1cc(CO)c[c]n1 + [H] | 108.1
ethyl: CCc1cc(CO)ccn1 | CCc1cc(CO)c[c]n1 + [H] | 106.9
bromo: OCc1ccnc(Br)c1 | OCc1c[c]nc(Br)c1 + [H] | 108.4
cyano: N#Cc1cc(CO)ccn1 | N#Cc1cc(CO)c[c]n1 + [H] | 108.2
methylsulfonyl: CS(=O)(=O)c1cc(CO)ccn1 | CS(=O)(=O)c1cc(CO)c[c]n1 + [H] | 108.6
hydroxy: OCc1ccnc(O)c1 | OCc1c[c]nc(O)c1 + [H] | 108.6